Computed forces (±0.9 kJ/mol/Å), one bond to hydrogen stretched or pressed. Atoms in the order of the SMILES, hydrogens last

molecule,bond,relaxed length (Å),length (Å),"force on H, away from its neighbour (kJ/mol/Å)",energy above the relaxed shape (kJ/mol)
CC(=O)[C@H]1C=C[C@@H](CCO)C=C1,C11–H25,1.083,1.408,-451.7,99.2